# Heats of reaction (computed, gas phase, 298.15 K, ±0.7 kcal/mol)

| reaction | ΔH (kcal/mol) | Gibbs energy of reaction (kcal/mol) |
| --- | --- | --- |
| CC(=O)CC(=O)N(C)CN + hydrogen cyanide, C#N ⇌ CN(CN)C(=O)CC(C)(O)C#N | -12.6 | -0.9 |
| CC(=O)CC(=O)N(C)CN + hydroxylamine, NO ⇌ CC(CC(=O)N(C)CN)=NO + water, O | -10.9 | -9.6 |
| CC(=O)CC(=O)N(C)CN + chlorine, ClCl ⇌ CC(=O)CC(=O)N(CN)CCl + hydrogen chloride, Cl | -30.2 | -28.8 |
| CC(=O)CC(=O)N(C)CN + water, O ⇌ CC(=O)CC(=O)O + CNCN | 8.7 | 6.9 |
| CC(=O)CC(=O)N(C)CN + water, O ⇌ CN(CN)C(=O)CC(C)(O)O | -9.7 | 2.8 |
| CC(=O)CC(=O)N(C)CN + methylamine, CN ⇌ CN=C(C)CC(=O)N(C)CN + water, O | -0.7 | 0.1 |
| CC(=O)CC(=O)N(C)CN + chlorine, ClCl ⇌ CC(=O)C(Cl)C(=O)N(C)CN + hydrogen chloride, Cl | -23.4 | -23.0 |
| CC(=O)CC(=O)N(C)CN + methanol, CO ⇌ COC(C)(O)CC(=O)N(C)CN | -11.2 | 2.3 |